Geometry (calculated, isolated molecules, Å, at the energy minimum)

CC(=O)Oc1nc(C2CC2)cs1, C8H9NO2S:

Rotational constants (GHz): 1.428, 0.527, 0.429

21
CC(=O)Oc1nc(C2CC2)cs1
C -1.3204 3.6960 -1.5911
C -0.8130 2.7359 -0.5644
O -1.2002 2.5989 0.5556
O 0.2233 1.9934 -1.0959
C 0.7342 1.0219 -0.2819
N 0.2309 -0.1595 -0.1914
C 0.9906 -0.9255 0.6715
C 0.6037 -2.3222 0.9265
C -0.8586 -2.6886 0.9361
C 0.0105 -3.1342 -0.1976
C 2.0666 -0.2858 1.2124
S 2.1506 1.3319 0.6411
H -1.6797 3.1432 -2.4562
H -2.1192 4.2896 -1.1627
H -0.5068 4.3375 -1.9221
H 1.2439 -2.8442 1.6224
H -1.5524 -1.8859 0.7393
H -1.1784 -3.4241 1.6577
H -0.1116 -2.6239 -1.1406
H 0.2881 -4.1752 -0.2558
H 2.7979 -0.6792 1.8971

CS(=O)(=O)[C@@H]1C=C1C#N, C5H5NO2S:

Rotational constants (GHz): 2.843, 0.971, 0.857

14
CS(=O)(=O)[C@@H]1C=C1C#N
C 1.5812 -0.6346 -0.9529
S 0.2904 -1.2752 0.0657
O -0.8053 -1.6497 -0.7795
O 0.8650 -2.2110 0.9859
C -0.2449 0.1330 1.0124
C -1.7213 0.3297 1.1446
C -1.1138 1.1614 0.3585
C -1.1108 2.2471 -0.5273
N -1.0581 3.1367 -1.2685
H 1.1792 0.1467 -1.5925
H 2.3820 -0.2631 -0.3195
H 1.9322 -1.4716 -1.5523
H 0.4397 0.3867 1.8155
H -2.6154 -0.0360 1.6099

O=[N+]([O-])C/C=C/c1cccc(C2CC2)c1, C12H13NO2:

Rotational constants (GHz): 1.212, 0.236, 0.206

28
O=[N+]([O-])C/C=C/c1cccc(C2CC2)c1
O -1.5905 -3.5553 3.1779
N -1.9422 -2.5506 3.7755
O -1.7784 -2.3382 4.9650
C -2.6400 -1.4928 2.9648
C -1.7690 -1.0429 1.8433
C -1.3439 0.2210 1.7430
C -0.5067 0.7736 0.6731
C -0.3439 2.1565 0.5956
C 0.4311 2.7160 -0.4144
C 1.0543 1.9034 -1.3492
C 0.9152 0.5117 -1.2864
C 1.5756 -0.3881 -2.2621
C 1.7194 0.0229 -3.7067
C 2.9300 -0.0447 -2.8300
C 0.1355 -0.0333 -0.2723
H -3.5464 -1.9778 2.6064
H -2.8806 -0.6926 3.6555
H -1.5084 -1.7923 1.1087
H -1.6508 0.9297 2.5059
H -0.8279 2.7925 1.3251
H 0.5501 3.7889 -0.4695
H 1.6559 2.3545 -2.1273
H 1.3917 -1.4392 -2.0882
H 1.5892 -0.7408 -4.4578
H 1.3402 0.9979 -3.9749
H 3.3738 0.8842 -2.5038
H 3.6264 -0.8544 -2.9833
H 0.0406 -1.1100 -0.2140